Computed heats of reaction (gas phase, 298.15 K, ±0.03 eV)

reaction                                                                                  type                                                   heat of reaction (eV)  Gibbs energy of reaction (eV)  log10 K
Oc1coc(S)n1 + nitric acid, O[N+](=O)[O-] -> O=[N+]([O-])c1oc(S)nc1O + water, O            nitration of the aromatic ring with nitric acid        -1.192                 -1.107                         18.7
Oc1coc(S)n1 + chlorine, ClCl -> Oc1nc(S)oc1Cl + hydrogen chloride, Cl                     chlorination of the aromatic ring                      -1.042                 -1.030                         17.4
Oc1nc(F)co1 + chlorine, ClCl -> Oc1nc(F)c(Cl)o1 + hydrogen chloride, Cl                   chlorination of the aromatic ring                      -1.009                 -0.995                         16.8
Oc1nc(F)co1 + nitric acid, O[N+](=O)[O-] -> O=[N+]([O-])c1oc(O)nc1F + water, O            nitration of the aromatic ring with nitric acid        -0.897                 -0.844                         14.3
Sc1nc(Br)co1 + hydrogen chloride, Cl -> Sc1nc(Cl)co1 + hydrogen bromide, Br               exchange of bromine for chlorine                       0.041                  0.042                          -0.7
Sc1nc(Br)co1 + chlorine, ClCl -> Sc1nc(Br)c(Cl)o1 + hydrogen chloride, Cl                 chlorination of the aromatic ring                      -1.064                 -1.047                         17.7
Sc1nc(Br)co1 + nitric acid, O[N+](=O)[O-] -> O=[N+]([O-])c1oc(S)nc1Br + water, O          nitration of the aromatic ring with nitric acid        -0.878                 -0.820                         13.9
Brc1csc(Br)n1 + nitric acid, O[N+](=O)[O-] -> O=[N+]([O-])c1sc(Br)nc1Br + water, O        nitration of the aromatic ring with nitric acid        -0.867                 -0.810                         13.7
Brc1csc(Br)n1 + chlorine, ClCl -> Clc1sc(Br)nc1Br + hydrogen chloride, Cl                 chlorination of the aromatic ring                      -1.025                 -1.007                         17.0
Brc1csc(Br)n1 + hydrogen chloride, Cl -> Clc1nc(Br)cs1 + hydrogen bromide, Br             exchange of bromine for chlorine                       0.051                  0.052                          -0.9
Brc1csc(Br)n1 + hydrogen chloride, Cl -> Clc1csc(Br)n1 + hydrogen bromide, Br             exchange of bromine for chlorine                       0.042                  0.043                          -0.7
Brc1cscn1 + hydrogen chloride, Cl -> Clc1cscn1 + hydrogen bromide, Br                     exchange of bromine for chlorine                       0.040                  0.041                          -0.7
Brc1cscn1 + nitric acid, O[N+](=O)[O-] -> O=[N+]([O-])c1scnc1Br + water, O                nitration of the aromatic ring with nitric acid        -0.868                 -0.811                         13.7
Brc1cscn1 + chlorine, ClCl -> Clc1scnc1Br + hydrogen chloride, Cl                         chlorination of the aromatic ring                      -1.020                 -1.002                         16.9
Brc1cscn1 + chlorine, ClCl -> Clc1nc(Br)cs1 + hydrogen chloride, Cl                       chlorination of the aromatic ring                      -1.132                 -1.114                         18.8
Brc1cscn1 + nitric acid, O[N+](=O)[O-] -> O=[N+]([O-])c1nc(Br)cs1 + water, O              nitration of the aromatic ring with nitric acid        -0.964                 -0.911                         15.4
Brc1nccs1 + chlorine, ClCl -> Clc1cnc(Br)s1 + hydrogen chloride, Cl                       chlorination of the aromatic ring                      -1.039                 -1.023                         17.3
Brc1nccs1 + nitric acid, O[N+](=O)[O-] -> O=[N+]([O-])c1csc(Br)n1 + water, O              nitration of the aromatic ring with nitric acid        -1.081                 -1.028                         17.4
Brc1nccs1 + chlorine, ClCl -> Clc1csc(Br)n1 + hydrogen chloride, Cl                       chlorination of the aromatic ring                      -1.168                 -1.149                         19.4
Brc1nccs1 + hydrogen chloride, Cl -> Clc1nccs1 + hydrogen bromide, Br                     exchange of bromine for chlorine                       0.049                  0.050                          -0.8
Brc1nccs1 + nitric acid, O[N+](=O)[O-] -> O=[N+]([O-])c1cnc(Br)s1 + water, O              nitration of the aromatic ring with nitric acid        -0.998                 -0.945                         16.0
C#Cc1csc(Br)n1 + methane, C -> acetylene, C#C + Cc1csc(Br)n1                              exchange of groups with methane                        0.179                  0.169                          -2.9
C#Cc1csc(Br)n1 + hydrogen chloride, Cl -> C#Cc1csc(Cl)n1 + hydrogen bromide, Br           exchange of bromine for chlorine                       0.050                  0.051                          -0.9
C#Cc1csc(Br)n1 + hydrogen, [H][H] -> C=Cc1csc(Br)n1                                       hydrogenation of the C#C bond to C=C                   -1.942                 -1.552                         26.2
C#Cc1csc(Br)n1 + chlorine, ClCl -> C#Cc1nc(Br)sc1Cl + hydrogen chloride, Cl               chlorination of the aromatic ring                      -1.043                 -1.027                         17.4
C#Cc1csc(Br)n1 + nitric acid, O[N+](=O)[O-] -> C#Cc1nc(Br)sc1[N+](=O)[O-] + water, O      nitration of the aromatic ring with nitric acid        -0.905                 -0.852                         14.4
C#Cc1csc(C#C)n1 + chlorine, ClCl -> C#Cc1nc(C#C)c(Cl)s1 + hydrogen chloride, Cl           chlorination of the aromatic ring                      -1.042                 -1.027                         17.4
C#Cc1csc(C#C)n1 + methane, C -> acetylene, C#C + C#Cc1nc(C)cs1                            exchange of groups with methane                        0.187                  0.176                          -3.0
C#Cc1csc(C#C)n1 + hydrogen, [H][H] -> C#Cc1csc(C=C)n1                                     hydrogenation of the C#C bond to C=C                   -1.964                 -1.585                         26.8
C#Cc1csc(C#C)n1 + hydrogen, [H][H] -> C#Cc1nc(C=C)cs1                                     hydrogenation of the C#C bond to C=C                   -1.931                 -1.541                         26.1
C#Cc1csc(C#C)n1 + nitric acid, O[N+](=O)[O-] -> C#Cc1nc(C#C)c([N+](=O)[O-])s1 + water, O  nitration of the aromatic ring with nitric acid        -0.902                 -0.849                         14.4
C#Cc1csc(C#C)n1 + methane, C -> acetylene, C#C + C#Cc1csc(C)n1                            exchange of groups with methane                        0.142                  0.112                          -1.9
C#Cc1csc(C#N)n1 + hydrogen, [H][H] -> C=Cc1csc(C#N)n1                                     hydrogenation of the C#C bond to C=C                   -1.952                 -1.563                         26.4
C#Cc1csc(C#N)n1 + water, O -> C#Cc1csc(C(N)=O)n1                                          addition of water to the C≡N bond                      -1.154                 -0.667                         11.3
C#Cc1csc(C#N)n1 + methane, C -> acetylene, C#C + Cc1csc(C#N)n1                            exchange of groups with methane                        0.151                  0.139                          -2.4
C#Cc1csc(C#N)n1 + nitric acid, O[N+](=O)[O-] -> C#Cc1nc(C#N)sc1[N+](=O)[O-] + water, O    nitration of the aromatic ring with nitric acid        -0.818                 -0.766                         12.9
C#Cc1csc(C#N)n1 + methane, C -> C#Cc1csc(C)n1 + hydrogen cyanide, C#N                     exchange of groups with methane                        0.031                  -0.016                         0.3
C#Cc1csc(C#N)n1 + chlorine, ClCl -> C#Cc1nc(C#N)sc1Cl + hydrogen chloride, Cl             chlorination of the aromatic ring                      -1.018                 -1.002                         16.9
C#Cc1csc(C=O)n1 + hydrogen peroxide, OO -> C#Cc1csc(C(=O)O)n1 + water, O                  oxidation of the C(=O)-H group with hydrogen peroxide  -3.736                 -3.669                         62.0
C#Cc1csc(C=O)n1 + hydrogen, [H][H] -> C=Cc1csc(C=O)n1                                     hydrogenation of the C#C bond to C=C                   -1.927                 -1.540                         26.0
C#Cc1csc(C=O)n1 + hydroxylamine, NO -> C#Cc1csc(C=NO)n1 + water, O                        oxime formation                                        -0.612                 -0.537                         9.1
C#Cc1csc(C=O)n1 + water, O -> C#Cc1csc(C(O)O)n1                                           hydration of the carbonyl group                        -0.223                 0.265                          -4.5
C#Cc1csc(C=O)n1 + chlorine, ClCl -> C#Cc1nc(C=O)sc1Cl + hydrogen chloride, Cl             chlorination of the aromatic ring                      -1.050                 -1.033                         17.5
C#Cc1csc(C=O)n1 + methanol, CO -> C#Cc1csc(C(O)OC)n1                                      addition of methanol to the carbonyl group             -0.450                 0.100                          -1.7
C#Cc1csc(C=O)n1 + hydrogen, [H][H] -> C#Cc1csc(CO)n1                                      hydrogenation of the C=O bond                          -0.736                 -0.375                         6.3
C#Cc1csc(C=O)n1 + methylamine, CN -> C#Cc1csc(C=NC)n1 + water, O                          imine formation with methylamine                       -0.324                 -0.270                         4.6
C#Cc1csc(CC)n1 + chlorine, ClCl -> C#Cc1csc(C(C)Cl)n1 + hydrogen chloride, Cl             chlorination of a saturated carbon                     -1.252                 -1.208                         20.4
C#Cc1csc(CC)n1 + methane, C -> C#Cc1csc(C)n1 + ethane, CC                                 exchange of groups with methane                        0.118                  0.063                          -1.1
C#Cc1csc(CC)n1 + hydrogen, [H][H] -> C=Cc1csc(CC)n1                                       hydrogenation of the C#C bond to C=C                   -1.912                 -1.522                         25.7
C#Cc1csc(CC)n1 + chlorine, ClCl -> C#Cc1nc(CC)sc1Cl + hydrogen chloride, Cl               chlorination of the aromatic ring                      -1.055                 -1.038                         17.6
C#Cc1csc(CC)n1 + chlorine, ClCl -> C#Cc1csc(CCCl)n1 + hydrogen chloride, Cl               chlorination of a saturated carbon                     -1.222                 -1.185                         20.0
C#Cc1csc(CC)n1 + nitric acid, O[N+](=O)[O-] -> C#Cc1nc(CC)sc1[N+](=O)[O-] + water, O      nitration of the aromatic ring with nitric acid        -0.957                 -0.901                         15.2